# Computed binding of pairs of molecules (isolated molecules, best geometry found, against the relaxed molecules far apart, machine-learned potential, ±0.4 kJ/mol)

pair                                            interaction energy (kJ/mol)  closest contact
N#CCC[SiH3] with ethylene, C=C                  -11                          H···H 2.80 Å
CC/C=C/P with methyl formate, COC=O             -15                          H···O 2.56 Å
NC(=O)C[SiH2]Br with benzonitrile, N#Cc1ccccc1  -33                          H···N 2.13 Å

18
N#CCC[SiH3] and C=C, interaction energy -11 kJ/mol
N 2.0925 0.6656 -1.3509
C 1.6001 -0.1851 -0.7420
C 0.9734 -1.2444 0.0498
C 1.0073 -0.9416 1.5552
Si 0.0074 0.5564 2.0926
H 1.4959 -2.1751 -0.1704
H -0.0519 -1.3523 -0.3055
H 2.0415 -0.8139 1.8793
H 0.6202 -1.8129 2.0872
H 0.1295 0.7108 3.5546
H -1.4119 0.3486 1.7417
H 0.4950 1.7775 1.4261
C -1.4300 0.3131 -2.4723
C -1.5712 1.1697 -1.4628
H -0.4692 0.1624 -2.9448
H -2.2697 -0.2490 -2.8565
H -2.5297 1.3329 -0.9901
H -0.7292 1.7370 -1.0912

22
CC/C=C/P and COC=O, interaction energy -15 kJ/mol
C -0.6671 2.4804 0.3636
C 0.0143 1.9080 -0.8770
C 1.1372 0.9814 -0.5271
C 1.2458 -0.2837 -0.9441
P 2.5128 -1.4678 -0.4081
H -1.4412 3.1939 0.0853
H -1.1326 1.6881 0.9466
H 0.0553 2.9984 0.9951
H -0.7137 1.3810 -1.4954
H 0.4117 2.7298 -1.4787
H 1.9076 1.3896 0.1229
H 0.4691 -0.6939 -1.5835
H 3.1886 -1.6161 -1.6405
H 3.4308 -0.5237 0.1022
C -0.6510 -2.1099 1.5142
O -1.2172 -2.3318 0.2126
C -2.1028 -1.4133 -0.1678
O -2.4434 -0.4581 0.4753
H -0.1610 -1.1404 1.5441
H -1.4319 -2.1467 2.2690
H 0.0687 -2.9063 1.6560
H -2.4801 -1.6589 -1.1646

25
NC(=O)C[SiH2]Br and N#Cc1ccccc1, interaction energy -33 kJ/mol
N -2.7981 1.7902 -1.9206
C -2.7814 0.7683 -2.8047
O -3.7484 0.4430 -3.4725
C -1.4675 0.0279 -2.9124
Si -1.6350 -1.7259 -2.3095
Br -2.2605 -1.7145 -0.1760
H -3.6772 2.2465 -1.7590
H -2.0177 1.9712 -1.3109
H -0.6597 0.5285 -2.3794
H -1.2085 -0.0338 -3.9716
H -0.3288 -2.4031 -2.3621
H -2.6466 -2.4816 -3.0543
N -0.2690 1.7954 -0.1147
C 0.4341 1.2430 0.6199
C 1.3044 0.5524 1.5262
C 2.4498 1.1908 2.0062
C 3.2876 0.5151 2.8816
C 2.9839 -0.7851 3.2740
C 1.8417 -1.4163 2.7919
C 0.9950 -0.7525 1.9151
H 2.6721 2.2003 1.6932
H 4.1754 1.0019 3.2574
H 3.6393 -1.3071 3.9563
H 1.6092 -2.4258 3.0976
H 0.1057 -1.2290 1.5282